Heats of reaction, calculated (gas phase, 298.15 K, ±4 kJ/mol)

reaction: type, ΔH (kJ/mol), Gibbs energy of reaction (kJ/mol)
O=C(OCc1ccccc1Cl)c1cccc(CO)c1 + hydrogen chloride (Cl) ⇌ O=C(OCc1ccccc1)c1cccc(CO)c1 + chlorine (ClCl): reverse of the chlorination of the aromatic ring, 123.8, 119.9
O=C(OCc1ccccc1)c1cc(CO)cc([N+](=O)[O-])c1 + water (O) ⇌ O=C(OCc1ccccc1)c1cccc(CO)c1 + nitric acid (O[N+](=O)[O-]): reverse of the nitration of the aromatic ring with nitric acid, 124.0, 117.2
O=C(OCc1ccccc1)c1cccc(C(O)Cl)c1 + hydrogen chloride (Cl) ⇌ O=C(OCc1ccccc1)c1cccc(CO)c1 + chlorine (ClCl): reverse of the chlorination of a saturated carbon, 137.3, 132.6
O=Cc1cccc(C(=O)OCc2ccccc2)c1 + hydrogen ([H][H]) ⇌ O=C(OCc1ccccc1)c1cccc(CO)c1: reverse of the loss of hydrogen from the alcohol, -59.0, -23.9